Computed positions (bohr) and forces (hartree/bohr, ±0.00018), distorted molecules. Atoms in the order of the SMILES, hydrogens last

# C=CCS/C=C\C#CC

Energy above the relaxed shape: 0.0439 hartree

atom x y z Fx Fy Fz
C1 4.649 4.209 3.689 0.0004 -0.0006 -0.0008
C2 2.763 4.577 2.061 0.0003 0.0000 0.0001
C3 2.825 3.698 -0.615 0.0045 -0.0064 0.0076
S4 0.311 1.475 -1.339 -0.0270 0.0285 -0.0366
C5 0.837 -1.055 0.425 0.1632 0.0989 0.0779
C6 -0.125 -3.177 0.803 -0.0719 -0.1000 -0.0037
C7 -2.318 -3.680 -0.662 -0.0156 -0.0170 -0.0032
C8 -4.183 -4.067 -1.925 0.0007 0.0003 0.0004
C9 -6.432 -4.532 -3.450 0.0003 -0.0002 -0.0001
H10 6.368 3.257 3.117 -0.0005 0.0002 0.0002
H11 4.530 4.861 5.618 -0.0001 0.0001 0.0002
H12 1.048 5.517 2.666 0.0000 0.0001 0.0000
H13 4.644 2.854 -1.082 0.0001 -0.0002 0.0002
H14 2.489 5.257 -1.918 -0.0026 -0.0016 -0.0011
H15 2.807 -0.675 1.836 -0.0553 -0.0081 -0.0410
H16 0.526 -4.618 2.095 0.0039 0.0055 0.0003
H17 -6.898 -2.878 -4.576 -0.0003 0.0003 -0.0003
H18 -6.130 -6.117 -4.727 -0.0001 0.0002 0.0000
H19 -8.046 -4.973 -2.253 -0.0001 0.0001 -0.0001

# C#Cc1ncccc1C=C

Energy above the relaxed shape: 0.1495 hartree

atom x y z Fx Fy Fz
C1 5.151 3.744 -0.889 0.0051 0.0008 0.0039
C2 3.652 2.075 -0.737 -0.0726 -0.0660 0.0011
C3 1.515 -0.018 -1.015 0.1688 0.0680 -0.0674
N4 2.097 -1.421 -2.904 -0.0078 -0.0418 -0.1018
C5 0.257 -2.801 -4.013 -0.0632 -0.0597 0.0866
C6 -1.953 -3.546 -2.211 0.0219 0.0613 -0.0188
C7 -2.117 -1.917 0.026 -0.1119 -0.1169 -0.0326
C8 -0.444 -0.087 0.359 -0.0542 0.0104 0.0550
C9 -0.368 1.524 2.373 0.0008 0.0698 0.1042
C10 -2.273 2.000 3.940 -0.0660 0.0236 0.0486
H11 6.692 4.864 -0.562 0.0249 0.0252 -0.0006
H12 0.138 -4.196 -5.611 0.0296 0.0289 0.0064
H13 -3.548 -4.851 -2.870 0.0293 0.0200 0.0153
H14 -3.931 -2.409 1.363 0.0542 0.0215 -0.0296
H15 1.393 2.495 2.999 -0.0093 -0.0178 -0.0146
H16 -2.699 2.968 5.853 0.0482 -0.0024 -0.0284
H17 -4.290 1.676 3.697 0.0021 -0.0248 -0.0275

# CP(C)CC(=O)C(=O)CC(C)(C)C

Energy above the relaxed shape: 0.3647 hartree

atom x y z Fx Fy Fz
C1 -0.378 5.918 -0.742 0.1001 0.1290 -0.0578
P2 1.867 3.667 -1.794 0.0630 0.0137 -0.0181
C3 4.124 5.862 -4.125 -0.1734 -0.0638 -0.0492
C4 0.120 2.040 -4.290 -0.0707 0.1024 0.0418
C5 -1.369 0.402 -2.840 0.0358 -0.1104 -0.0134
O6 -3.483 0.568 -2.264 -0.0890 0.0344 0.0289
C7 -0.151 -2.489 -2.332 -0.5754 0.2125 0.2778
O8 1.554 -2.893 -3.025 0.5902 -0.1702 -0.2518
C9 -1.616 -3.720 -0.108 -0.0216 -0.1046 -0.0241
C10 -0.534 -3.412 2.628 -0.1788 -0.0202 0.0007
C11 1.855 -4.164 2.929 0.1701 0.0222 -0.0303
C12 -1.051 -0.853 3.354 0.1041 0.0620 0.0408
C13 -2.463 -5.044 4.632 0.0195 -0.0675 -0.2326
H14 0.781 7.518 0.486 -0.0305 -0.0455 -0.0232
H15 -1.711 5.136 0.215 -0.0882 -0.0453 0.0644
H16 -1.096 7.150 -2.370 0.0022 -0.0208 0.0201
H17 4.980 4.600 -5.363 0.0340 -0.0093 -0.0122
H18 4.574 7.242 -3.031 0.0609 0.0809 0.0633
H19 2.307 6.828 -5.303 0.0491 -0.0252 0.0225
H20 1.390 1.179 -5.304 0.0643 -0.0460 -0.0668
H21 -1.334 3.369 -5.076 0.0248 -0.0072 -0.0116
H22 -3.745 -3.616 -0.148 0.0261 0.0160 0.0000
H23 -1.448 -5.947 -0.811 0.0023 0.0459 0.0254
H24 3.067 -2.754 1.453 -0.0187 -0.0400 0.0386
H25 2.757 -3.829 4.752 -0.0067 0.0022 0.0029
H26 2.268 -6.042 2.390 0.0029 -0.0210 -0.0082
H27 0.258 0.527 2.363 -0.0162 -0.0125 0.0007
H28 -2.816 -0.199 3.272 -0.0731 0.0195 -0.0096
H29 -0.364 -0.512 5.341 -0.0097 -0.0066 -0.0116
H30 -1.800 -5.183 6.249 0.0479 0.0075 0.1606
H31 -2.039 -7.327 3.861 -0.0165 0.0593 0.0188
H32 -4.301 -4.677 3.994 -0.0287 0.0087 0.0133

# C=C(C)COC(=O)OC[S@@](C)=O

Energy above the relaxed shape: 0.0135 hartree

atom x y z Fx Fy Fz
C1 -2.516 6.512 -0.855 -0.0001 0.0005 -0.0006
C2 -2.547 4.085 -0.177 -0.0012 0.0006 -0.0005
C3 -1.939 3.184 2.436 -0.0920 0.0731 0.0010
C4 -3.273 2.117 -2.079 -0.0002 -0.0003 0.0000
O5 -1.208 0.367 -2.490 -0.0004 0.0006 0.0001
C6 -1.338 -1.786 -1.228 0.0007 -0.0006 0.0001
O7 -2.995 -2.499 0.141 0.0000 0.0002 0.0001
O8 0.754 -3.127 -1.841 -0.0003 0.0003 -0.0003
C9 1.251 -5.206 -0.260 -0.0006 -0.0006 0.0005
S10 3.384 -4.227 2.266 -0.0002 0.0006 0.0002
C11 5.958 -3.355 0.236 0.0004 0.0000 0.0008
O12 2.326 -1.832 3.262 0.0000 -0.0002 -0.0001
H13 -2.944 7.087 -2.769 0.0001 0.0000 0.0001
H14 -2.070 7.979 0.494 -0.0001 0.0002 0.0001
H15 -0.522 2.050 2.437 0.0966 -0.0771 -0.0005
H16 -1.501 4.772 3.664 -0.0015 0.0010 0.0001
H17 -3.528 2.140 3.232 -0.0016 0.0014 0.0000
H18 -3.633 2.958 -3.916 0.0001 0.0000 0.0001
H19 -4.912 1.041 -1.455 0.0002 0.0001 -0.0001
H20 2.158 -6.676 -1.372 0.0001 0.0000 -0.0001
H21 -0.469 -5.887 0.637 0.0003 0.0002 -0.0001
H22 6.689 -5.035 -0.699 0.0001 0.0000 -0.0002
H23 5.282 -1.966 -1.118 0.0000 0.0002 -0.0002
H24 7.400 -2.540 1.451 -0.0004 -0.0002 -0.0003